**Vibrations (calculated, isolated molecules, harmonic)**

C[C@@H]([C@@H]1CCCOC1)[C@H]1O[C@@H]2CN[C@H]2O1, C11H19NO3:

Vibrational wavenumbers, cm⁻¹: 22, 37, 67, 91, 149, 192, 225, 239, 249, 282, 306, 330, 374, 390, 425, 438, 468, 496, 524, 559, 651, 687, 727, 780, 810, 839, 868, 877, 883, 900, 928, 932, 948, 980, 984, 1009, 1037, 1048, 1064, 1079, 1094, 1123, 1145, 1160, 1171, 1184, 1193, 1198, 1205, 1213, 1234, 1249, 1252, 1292, 1309, 1325, 1328, 1332, 1336, 1345, 1358, 1380, 1384, 1400, 1411, 1419, 1423, 1427, 1454, 1464, 1484, 1494, 1500, 1506, 1508, 1513, 1519, 2971, 2979, 3007, 3018, 3023, 3036, 3038, 3047, 3055, 3059, 3078, 3090, 3091, 3103, 3108, 3121, 3137, 3177, 3468
Zero-point energy: 788.5 kJ/mol
Entropy at 298.15 K (vibrations below 60 cm^-1 counted as 60): 485.5 J/(mol K)
Rotational constants (GHz): 1.412, 0.296, 0.277

C[C@@H]([C@@H]1CCCOC1)[C@H]1O[C@H]2CN[C@H]2O1, C11H19NO3:

Vibrational wavenumbers, cm⁻¹: 19, 42, 86, 105, 137, 164, 208, 231, 249, 282, 294, 368, 384, 416, 428, 454, 476, 524, 536, 597, 649, 706, 776, 812, 816, 868, 873, 879, 896, 931, 936, 958, 973, 979, 994, 1009, 1014, 1041, 1051, 1062, 1078, 1114, 1141, 1145, 1146, 1167, 1181, 1192, 1203, 1212, 1235, 1252, 1254, 1304, 1309, 1324, 1331, 1336, 1342, 1350, 1359, 1365, 1383, 1384, 1389, 1401, 1411, 1418, 1424, 1429, 1484, 1494, 1500, 1507, 1512, 1513, 1517, 2968, 2979, 3019, 3036, 3042, 3046, 3053, 3056, 3071, 3079, 3088, 3091, 3102, 3104, 3113, 3115, 3129, 3129, 3577
Zero-point energy: 790.3 kJ/mol
Entropy at 298.15 K (vibrations below 60 cm^-1 counted as 60): 481.3 J/(mol K)
Rotational constants (GHz): 1.263, 0.348, 0.341

C[C@@H]([C@H]1CCCOC1)[C@@H]1O[C@H]2NC[C@H]2O1, C11H19NO3:

Vibrational wavenumbers, cm⁻¹: 19, 61, 67, 111, 136, 171, 217, 223, 241, 259, 276, 286, 383, 419, 447, 464, 502, 533, 595, 633, 673, 707, 726, 817, 832, 862, 870, 877, 899, 932, 935, 959, 967, 974, 996, 1013, 1026, 1037, 1053, 1064, 1070, 1113, 1137, 1141, 1152, 1162, 1175, 1189, 1200, 1209, 1228, 1248, 1254, 1300, 1310, 1320, 1327, 1340, 1350, 1356, 1359, 1372, 1382, 1384, 1394, 1403, 1407, 1413, 1429, 1441, 1484, 1495, 1502, 1504, 1513, 1516, 1520, 2969, 2985, 3006, 3015, 3024, 3028, 3036, 3044, 3055, 3070, 3087, 3104, 3104, 3118, 3129, 3134, 3138, 3139, 3583
Zero-point energy: 790.3 kJ/mol
Entropy at 298.15 K (vibrations below 60 cm^-1 counted as 60): 484.7 J/(mol K)
Rotational constants (GHz): 1.417, 0.316, 0.291

NCc1nc(S[C@@]23CC[C@@H]2CC[C@@H]2C[C@@H](S(N)(=O)=O)C[C@@H]2C3)no1, C15H24N4O3S2:

Vibrational wavenumbers, cm⁻¹: 12, 25, 32, 40, 59, 68, 82, 94, 137, 145, 148, 159, 168, 190, 200, 209, 236, 242, 283, 285, 296, 316, 330, 336, 376, 383, 399, 422, 440, 446, 496, 514, 538, 550, 583, 626, 638, 641, 649, 667, 695, 719, 730, 740, 759, 797, 826, 860, 888, 897, 900, 912, 915, 921, 922, 950, 967, 982, 994, 996, 1005, 1017, 1046, 1047, 1062, 1072, 1076, 1090, 1101, 1124, 1139, 1148, 1171, 1174, 1184, 1195, 1201, 1214, 1217, 1244, 1247, 1253, 1261, 1273, 1279, 1285, 1289, 1294, 1300, 1304, 1307, 1339, 1345, 1353, 1360, 1379, 1392, 1397, 1399, 1406, 1407, 1417, 1479, 1481, 1483, 1489, 1491, 1496, 1498, 1502, 1522, 1592, 1618, 1682, 3020, 3028, 3037, 3041, 3042, 3052, 3055, 3058, 3061, 3066, 3068, 3071, 3082, 3093, 3095, 3103, 3110, 3117, 3125, 3144, 3513, 3537, 3590, 3649
Zero-point energy: 1051.1 kJ/mol
Entropy at 298.15 K (vibrations below 60 cm^-1 counted as 60): 672.1 J/(mol K)
Rotational constants (GHz): 0.265, 0.126, 0.094

NCc1nc(S[C@@]23CC[C@@H]2CC[C@H]2C[C@@H](S(N)(=O)=O)C[C@@H]2C3)no1, C15H24N4O3S2:

Vibrational wavenumbers, cm⁻¹: 17, 29, 47, 54, 60, 73, 90, 113, 125, 152, 174, 189, 196, 219, 234, 239, 254, 267, 272, 280, 306, 321, 323, 348, 383, 392, 400, 416, 428, 449, 476, 490, 507, 527, 555, 590, 633, 640, 657, 677, 688, 720, 728, 769, 785, 789, 826, 874, 889, 898, 911, 917, 919, 944, 949, 962, 968, 987, 995, 999, 1013, 1030, 1046, 1057, 1068, 1086, 1087, 1092, 1100, 1106, 1130, 1148, 1157, 1174, 1179, 1180, 1190, 1203, 1220, 1231, 1246, 1265, 1272, 1274, 1277, 1285, 1294, 1297, 1300, 1306, 1322, 1337, 1343, 1354, 1363, 1369, 1383, 1389, 1401, 1411, 1417, 1433, 1477, 1479, 1480, 1489, 1492, 1493, 1500, 1501, 1507, 1592, 1621, 1669, 2973, 3001, 3006, 3016, 3024, 3042, 3048, 3053, 3056, 3059, 3063, 3070, 3081, 3095, 3108, 3108, 3109, 3113, 3120, 3133, 3493, 3536, 3589, 3649
Zero-point energy: 1051.6 kJ/mol
Entropy at 298.15 K (vibrations below 60 cm^-1 counted as 60): 658.2 J/(mol K)
Rotational constants (GHz): 0.319, 0.173, 0.147

NCc1nc(S[C@@]23CC[C@@H]2CC[C@H]2C[C@H](S(N)(=O)=O)C[C@H]2C3)no1, C15H24N4O3S2:

Vibrational wavenumbers, cm⁻¹: 11, 23, 31, 40, 56, 72, 89, 109, 117, 140, 156, 176, 193, 197, 225, 234, 246, 253, 270, 286, 298, 311, 324, 340, 366, 382, 399, 420, 436, 446, 495, 512, 532, 540, 556, 601, 616, 637, 650, 679, 706, 721, 728, 752, 772, 787, 837, 873, 897, 899, 902, 907, 914, 916, 920, 947, 956, 975, 986, 993, 1012, 1014, 1037, 1047, 1072, 1078, 1089, 1094, 1114, 1122, 1134, 1149, 1169, 1179, 1185, 1202, 1205, 1210, 1227, 1232, 1242, 1250, 1259, 1269, 1277, 1284, 1288, 1292, 1302, 1304, 1319, 1338, 1355, 1358, 1364, 1382, 1392, 1398, 1399, 1405, 1411, 1420, 1480, 1481, 1482, 1488, 1492, 1497, 1498, 1503, 1510, 1594, 1619, 1682, 3020, 3023, 3024, 3033, 3053, 3057, 3061, 3061, 3062, 3066, 3075, 3080, 3085, 3086, 3092, 3102, 3114, 3115, 3120, 3138, 3515, 3535, 3592, 3646
Zero-point energy: 1051.6 kJ/mol
Entropy at 298.15 K (vibrations below 60 cm^-1 counted as 60): 667.4 J/(mol K)
Rotational constants (GHz): 0.304, 0.115, 0.095